**Bond strengths of O=C(NC1CCCSC1)c1ccccc1OCC1CCCCCC1, calculated (isolated molecules, 298.15 K, ±3 kJ/mol)**

bond: radicals formed, bond dissociation enthalpy (kJ/mol)
C-O: [O]c1ccccc1C(=O)NC1CCCSC1 + [CH2]C1CCCCCC1, 277.7
C-C: [CH2]Oc1ccccc1C(=O)NC1CCCSC1 + [CH]1CCCCCC1, 358.0
C-H: O=C(NC1CC[CH]SC1)c1ccccc1OCC1CCCCCC1 + hydrogen atom ([H]), 390.2
C-H: O=C(N[C]1CCCSC1)c1ccccc1OCC1CCCCCC1 + hydrogen atom ([H]), 396.1
C-H: O=C(NC1[CH]SCCC1)c1ccccc1OCC1CCCCCC1 + hydrogen atom ([H]), 396.4
C-H: O=C(NC1CCCSC1)c1ccccc1OC[C]1CCCCCC1 + hydrogen atom ([H]), 397.9
C-H: O=C(NC1CCCSC1)c1ccccc1OCC1[CH]CCCCC1 + hydrogen atom ([H]), 398.7
C-H: O=C(NC1CCCSC1)c1ccccc1OCC1CC[CH]CCC1 + hydrogen atom ([H]), 400.3
C-H: O=C(NC1CCCSC1)c1ccccc1OCC1C[CH]CCCC1 + hydrogen atom ([H]), 400.7
C-H: O=C(NC1CCCSC1)c1ccccc1O[CH]C1CCCCCC1 + hydrogen atom ([H]), 409.6
C-H: O=C(NC1C[CH]CSC1)c1ccccc1OCC1CCCCCC1 + hydrogen atom ([H]), 410.2
C-H: O=C(NC1[CH]CCSC1)c1ccccc1OCC1CCCCCC1 + hydrogen atom ([H]), 415.2
C-N: [NH]C(=O)c1ccccc1OCC1CCCCCC1 + [CH]1CCCSC1, 417.1
C-N: O=[C]c1ccccc1OCC1CCCCCC1 + [NH]C1CCCSC1, 419.7
C-O: O=C(NC1CCCSC1)c1[c]cccc1 + [O]CC1CCCCCC1, 428.1
C-C: O=[C]NC1CCCSC1 + [c]1ccccc1OCC1CCCCCC1, 429.3
N-H: O=C([N]C1CCCSC1)c1ccccc1OCC1CCCCCC1 + hydrogen atom ([H]), 457.5
C-H: O=C(NC1CCCSC1)c1ccc[c]c1OCC1CCCCCC1 + hydrogen atom ([H]), 468.8
C-H: O=C(NC1CCCSC1)c1cc[c]cc1OCC1CCCCCC1 + hydrogen atom ([H]), 471.0
C-H: O=C(NC1CCCSC1)c1c[c]ccc1OCC1CCCCCC1 + hydrogen atom ([H]), 475.5
C-H: O=C(NC1CCCSC1)c1[c]cccc1OCC1CCCCCC1 + hydrogen atom ([H]), 480.2